## House cut from copper, Cu58, heated, 1.5 ps at each temperature, calculated

temperature (K)  bonds left from before heating  pieces  outcome
300              100%                            1       holds its shape
700              100%                            1       holds its shape
1100             99%                             1       holds its shape
1600             72%                             1       rearranges
2200             38%                             1       loses its order

## Ladder cut from table salt, Na21Cl21

Root-mean-square spreads of the atoms along three axes (Å): as cut 5.0 × 4.1 × 1.3, relaxed 3.4 × 3.0 × 2.0

Energy released: 10.6 eV, ±2%

As cut (Å):
Cl (-5.53, -2.76, -0.01); Na (-5.50, -2.77, 2.73); Cl (-5.52, -2.74, 5.50); Na (-5.49, -2.75, 8.24); Cl (-5.50, -2.74, 10.97); Na (-5.49, -2.75, 13.73); Cl (-5.46, -2.73, 16.50); Na (-5.47, 0.01, -0.01); Cl (-5.48, 0.02, 2.76); Na (-5.50, -0.00, 5.50); Cl (-5.50, 0.03, 8.27); Na (-5.52, -0.03, 10.99); Cl (-5.50, 0.02, 13.72); Na (-5.50, 0.01, 16.53); Cl (-2.77, -2.77, 2.77); Cl (-2.75, -2.74, 8.24); Na (-2.76, 0.02, 2.71); Na (-2.75, -0.01, 8.23); Na (-2.77, 0.00, 13.74); Na (-0.00, -2.74, 2.77); Na (-0.02, -2.74, 8.23); Cl (-0.00, -0.01, 2.75); Cl (-0.02, 0.02, 8.26); Cl (0.01, 0.02, 13.75); Na (2.77, -2.76, 0.01); Cl (2.76, -2.73, 2.77); Na (2.75, -2.76, 5.53); Cl (2.80, -2.78, 8.27); Na (2.71, -2.77, 10.99); Cl (2.75, -2.76, 13.78); Cl (2.75, -0.02, -0.02); Na (2.77, 0.00, 2.76); Cl (2.75, -0.00, 5.52); Na (2.73, 0.02, 8.22); Cl (2.75, -0.02, 11.02); Na (2.75, -0.02, 13.80); Na (5.53, -0.01, 0.01); Cl (5.50, -0.01, 2.79); Na (5.49, 0.00, 5.51); Cl (5.51, 0.02, 8.24); Na (5.53, 0.00, 11.00); Cl (5.46, -0.00, 13.74)

Relaxed (Å):
Cl -2.77 -4.24 3.19
Na -4.29 -3.05 4.95
Cl -6.33 -2.26 6.41
Na -5.14 -1.41 8.56
Cl -6.02 0.39 10.33
Na -4.02 -0.42 11.80
Cl -2.40 -0.96 13.72
Na -2.59 -1.97 2.01
Cl -4.28 -0.58 3.48
Na -5.85 0.06 5.43
Cl -3.94 0.89 7.12
Na -4.36 2.11 9.41
Cl -2.16 1.52 10.72
Na -0.79 0.89 12.94
Cl -2.11 -2.37 6.47
Cl -3.03 -2.18 9.99
Na -2.19 -0.04 5.12
Na -1.65 -0.11 8.49
Na -0.98 -2.17 11.80
Na -0.53 -3.58 4.50
Na -1.05 -3.54 8.65
Cl -0.48 -0.91 3.18
Cl -0.06 1.04 6.38
Cl 1.27 -0.75 12.91
Na 2.00 -1.73 2.39
Cl 1.60 -4.23 2.98
Na 3.05 -3.85 5.03
Cl 1.27 -3.92 6.94
Na 2.11 -3.82 9.44
Cl 0.23 -4.49 11.19
Cl 2.73 0.65 1.69
Na 1.07 1.29 3.72
Cl 3.31 -1.23 4.85
Na 1.78 -0.93 7.06
Cl 0.51 -1.42 9.41
Na 2.08 -3.28 12.74
Na 4.26 1.03 3.75
Cl 2.86 2.99 4.73
Na 2.08 2.51 7.11
Cl 3.35 0.78 8.49
Na 2.79 -0.51 10.68
Cl 3.94 -2.90 10.99

## Stick-man cut from diamond, C25H36, heated, 1.5 ps at each temperature

| temperature (K) | bonds left from before heating | pieces | outcome |
| --- | --- | --- | --- |
| 300 | 100% | 1 | holds its shape |
| 700 | 100% | 1 | holds its shape |
| 1100 | 100% | 1 | holds its shape |
| 1600 | 100% | 1 | holds its shape |
| 2200 | 100% | 1 | holds its shape |

## Table cut from table salt, Na19Cl19

Root-mean-square spreads of the atoms along three axes (Å): as cut 4.3 × 3.5 × 2.8, relaxed 3.3 × 2.5 × 2.0

Energy released: 9.4 eV, ±2%

As cut (Å):
Na -5.51 -5.52 -5.50
Cl -5.48 -5.50 -2.76
Na -5.51 -5.51 -0.01
Cl -5.53 2.75 -5.53
Na -5.49 2.74 -2.71
Cl -5.51 2.75 -0.02
Na -5.50 5.49 -5.51
Cl -5.51 5.49 -2.75
Na -5.53 5.50 -0.03
Cl -2.75 -5.52 -5.48
Na -2.76 -5.50 -2.76
Cl -2.73 -5.53 -0.02
Na -2.74 -2.74 -5.52
Cl -2.75 -2.74 -2.76
Na -2.74 -2.77 -0.00
Cl -2.74 -2.76 2.76
Na -2.75 -0.02 2.76
Na -2.77 2.74 -5.45
Cl -2.79 2.77 -2.72
Na -2.74 2.77 0.04
Cl -2.75 2.72 2.77
Cl -2.79 5.49 -5.50
Na -2.71 5.49 -2.69
Cl -2.72 5.53 0.02
Na 0.02 -2.75 2.77
Cl 0.01 -0.01 2.72
Na 0.01 2.76 2.77
Cl 2.77 -2.74 2.73
Na 2.77 0.02 2.76
Cl 2.76 2.75 -2.76
Na 2.74 2.73 -0.01
Cl 2.75 2.75 2.76
Cl 5.49 2.74 -5.51
Na 5.51 2.76 -2.74
Cl 5.48 2.75 -0.00
Na 5.52 5.50 -5.50
Cl 5.49 5.52 -2.73
Na 5.50 5.50 -0.01

Relaxed (Å):
Na (-3.38, -1.88, -3.94); Cl (-5.32, -0.39, -5.05); Na (-6.06, -0.07, -2.62); Cl (-1.85, 0.31, -3.84); Na (-2.34, 1.23, -1.41); Cl (-3.08, 1.85, 1.18); Na (-3.88, 1.83, -4.71); Cl (-4.86, 2.24, -2.15); Na (-4.62, 3.65, 0.06); Cl (-1.36, -3.40, -3.20); Na (-2.46, -3.46, -0.86); Cl (-4.68, -1.87, -1.31); Na (0.18, -1.29, -2.68); Cl (-1.30, -0.98, -0.18); Na (-3.85, -0.77, 0.97); Cl (-3.12, -1.26, 3.39); Na (-1.08, 0.23, 2.40); Na (-0.13, 2.26, -4.39); Cl (-0.38, 3.17, -1.75); Na (-1.05, 3.72, 0.83); Cl (0.85, 2.02, 1.65); Cl (-2.29, 3.98, -4.99); Na (-2.07, 5.24, -2.53); Cl (-2.86, 5.49, -0.03); Na (-1.44, -3.20, 3.40); Cl (0.76, -1.68, 3.21); Na (2.41, -0.06, 2.03); Cl (-1.22, -4.53, 1.19); Na (0.65, -2.73, 0.73); Cl (1.82, 0.56, -3.65); Na (1.83, 1.56, -1.03); Cl (2.37, -1.06, -0.38); Cl (1.72, 4.08, -5.22); Na (3.49, 2.49, -4.06); Cl (3.52, 3.53, -1.70); Na (-0.33, 5.67, -5.56); Cl (-0.17, 6.88, -3.30); Na (1.60, 5.06, -2.62)